Calculated electron affinities of radicals (isolated molecules, 298.15 K, ±0.5 kcal/mol)

radical: anion, electron affinity (kcal/mol)
COC(C[NH])CN(C)C: COC(C[NH-])CN(C)C, 22.1
COC(C[NH])CSC: COC(C[NH-])CSC, 25.1